Relaxed molecules, calculated positions (bohr). Atoms in no particular order

atom x y z
O1 1.453 -4.735 -0.285
O2 -0.544 5.421 2.239
H3 2.883 -5.659 0.339
N4 2.115 -2.253 0.203
C5 -2.069 -1.361 -1.656
C6 0.966 2.038 -0.075
N7 -0.687 3.144 1.954
H8 -2.601 -3.359 -1.684
H9 2.899 2.305 0.556
O10 -3.396 0.273 -2.548
H11 0.595 3.164 -1.749
O12 -2.008 1.706 3.177
C13 0.394 -0.686 -0.470

Bonds of each atom but hydrogen, with their lengths:
O1: H3 1.813, N4 2.615
O2: N7 2.299
N4: O1 2.615, C13 2.423
C5: H8 2.068, O10 2.286, C13 2.816
C6: N7 2.841, H9 2.051, H11 2.051, C13 2.811
N7: O2 2.299, C6 2.841, O12 2.304
O10: C5 2.286
O12: N7 2.304
C13: N4 2.423, C5 2.816, C6 2.811

Double bonds: N4=C13, C5=O10, N7=O12

C13=N4 Z: C5 and O1 on the same side

SMILES: O=C/C(C[N+](=O)[O-])=N\O

Atoms in the order of the SMILES: O10, C5, C13, C6, N7, O12, O2, N4, O1

atom x y z
C1 -1.619 0.348 -3.500
H2 -1.997 -0.771 -5.217
O3 -2.278 2.538 -3.396
Cl4 4.628 -1.901 2.001
C5 0.370 0.723 0.797
C6 1.638 -0.675 2.949
O7 -1.827 1.797 1.880
H8 -2.575 2.831 0.584
H9 0.486 -2.253 3.576
H10 1.644 2.207 0.125
H11 -1.535 -2.533 -0.751
C12 -0.292 -1.008 -1.394
H13 1.964 0.609 4.516
H14 1.394 -1.914 -2.169

Bonds of each atom but hydrogen, with their lengths:
C1: H2 2.084, O3 2.289, C12 2.835
O3: C1 2.289
Cl4: C6 3.368
C5: C6 2.862, O7 2.675, H10 2.068, C12 2.870
C6: Cl4 3.368, C5 2.862, H9 2.052, H13 2.052
O7: C5 2.675, H8 1.819
C12: C1 2.835, C5 2.870, H11 2.070, H14 2.065

Double bond: C1=O3

C5 [C@@H]: H10, O7, C6 clockwise seen from C12

SMILES: O=CC[C@@H](O)CCl

Atoms in the order of the SMILES: O3, C1, C12, C5, O7, C6, Cl4

atom x y z
C1 1.551 -1.265 1.502
C2 -2.645 -4.877 0.160
C3 1.553 1.587 1.159
H4 0.035 -1.792 2.795
H5 -2.545 -1.469 -1.805
H6 -0.724 5.950 1.484
H7 3.352 -1.819 2.323
H8 -2.711 5.364 -1.158
S9 3.547 -3.058 -2.928
C10 -0.890 4.947 -0.314
O11 -0.765 2.308 0.054
H12 3.130 2.136 -0.065
N13 -3.524 -6.179 1.677
H14 0.614 5.589 -1.578
C15 -1.470 -3.231 -1.726
H16 1.790 2.514 2.994
C17 1.220 -2.561 -1.008
H18 -1.514 -4.145 -3.565

Bonds of each atom but hydrogen, with their lengths:
C1: C3 2.873, H4 2.061, H7 2.055, C17 2.844
C2: N13 2.184, C15 2.765
C3: C1 2.873, O11 2.667, H12 2.070, H16 2.069
S9: C17 3.058
C10: H6 2.066, H8 2.050, O11 2.667, H14 2.067
O11: C3 2.667, C10 2.667
N13: C2 2.184
C15: C2 2.765, H5 2.066, C17 2.864, H18 2.054
C17: C1 2.844, S9 3.058, C15 2.864

Double bond: S9=C17
Triple bond: C2#N13

SMILES: COCCC(=S)CC#N

Atoms in the order of the SMILES: C10, O11, C3, C1, C17, S9, C15, C2, N13

atom x y z
S1 1.531 2.482 2.480
H2 0.906 4.000 0.555
O3 -2.683 0.009 0.915
H4 0.730 0.602 -2.736
H5 0.447 -1.792 2.549
O6 -2.464 -1.418 -1.528
H7 1.288 -2.664 -1.978
C8 0.226 -0.971 -1.507
C9 0.021 -0.249 1.249

Bonds of each atom but hydrogen, with their lengths:
S1: H2 2.530, C9 3.355
O3: O6 2.838, C9 2.737
O6: O3 2.838, C8 2.727
C8: H4 2.059, O6 2.727, H7 2.053, C9 2.856
C9: S1 3.355, O3 2.737, H5 2.062, C8 2.856

SMILES: S[C@@H]1COO1

Atoms in the order of the SMILES: S1, C9, C8, O6, O3

atom x y z
H1 2.846 3.127 -7.427
H2 -1.940 -3.592 4.095
H3 -2.652 1.031 4.800
H4 -4.527 -1.101 0.922
C5 2.088 0.331 -2.161
H6 -2.535 -2.114 -1.562
H7 3.551 0.139 1.465
H8 1.746 4.414 -4.806
C9 -2.801 -0.672 -0.119
N10 1.683 2.882 -5.937
H11 0.025 -4.649 1.604
C12 2.178 0.620 -4.621
C13 -0.257 -3.152 2.988
H14 2.532 -0.999 -5.820
C15 -0.974 1.456 3.679
H16 1.363 -3.141 4.264
H17 -1.231 3.299 2.794
C18 1.873 -0.001 0.283
H19 -3.047 1.137 -1.074
H20 0.638 1.577 4.958
C21 -0.557 -0.590 1.680

Bonds of each atom but hydrogen, with their lengths:
C5: C12 2.479, C18 2.476
C9: H4 2.061, H6 2.057, H19 2.060, C21 2.877
N10: H1 1.906, H8 1.905, C12 2.663
C12: C5 2.479, N10 2.663, H14 2.046
C13: H2 2.062, H11 2.058, H16 2.062, C21 2.892
C15: H3 2.062, H17 2.061, H20 2.061, C21 2.891
C18: C5 2.476, H7 2.057, C21 2.864
C21: C9 2.877, C13 2.892, C15 2.891, C18 2.864

Double bonds: C5=C12, C5=C18

SMILES: CC(C)(C)C=C=CN

Atoms in the order of the SMILES: C13, C21, C9, C15, C18, C5, C12, N10

atom x y z
H1 0.939 -1.624 0.683
C2 2.472 -5.230 -2.760
H3 2.868 -5.088 1.360
C4 -0.711 0.945 -1.865
C5 0.503 -1.212 -1.273
C6 3.259 -6.185 -0.318
C7 1.252 -3.024 -3.171
C8 -2.013 4.680 4.083
C9 -1.171 2.766 2.505
H10 0.779 -2.543 -5.105
C11 -3.655 6.938 0.502
C12 -3.260 6.776 3.091
H13 -3.915 8.262 4.329
H14 -3.120 5.151 -3.097
H15 2.917 -6.404 -4.377
H16 -1.702 4.538 6.099
H17 -0.209 1.156 3.316
H18 4.920 -9.609 -1.655
H19 -1.123 1.301 -3.843
H20 -4.619 8.555 -0.290
C21 -1.555 2.903 -0.110
Br22 5.494 -9.679 3.058
C23 -2.809 5.020 -1.079
C24 4.458 -8.396 -0.083

Bonds of each atom but hydrogen, with their lengths:
C2: C6 2.738, C7 2.554, H15 2.047
C4: C5 2.545, H19 2.052, C21 2.762
C5: H1 2.046, C4 2.545, C7 2.729
C6: C2 2.738, H3 2.043, C24 2.526
C7: C2 2.554, C5 2.729, H10 2.048
C8: C9 2.620, C12 2.633, H16 2.045
C9: C8 2.620, H17 2.043, C21 2.647
C11: C12 2.624, H20 2.042, C23 2.626
C12: C8 2.633, C11 2.624, H13 2.042
C21: C4 2.762, C9 2.647, C23 2.644
Br22: C24 3.548
C23: C11 2.626, H14 2.046, C21 2.644
C24: C6 2.526, H18 2.039, Br22 3.548

Double bonds: C2=C7, C4=C5, C6=C24
Aromatic bonds: C8:C9, C8:C12, C9:C21, C11:C12, C11:C23, C21:C23

C24=C6 E: Br22 and C2 on opposite sides
C2=C7 Z: C6 and C5 on the same side
C5=C4 E: C7 and C21 on opposite sides

SMILES: Br/C=C/C=C\C=C\c1ccccc1

Atoms in the order of the SMILES: Br22, C24, C6, C2, C7, C5, C4, C21, C23, C11, C12, C8, C9

atom x y z
H1 -1.954 -0.655 4.149
C2 0.042 -1.073 3.842
O3 3.097 8.518 -2.870
H4 -5.434 -2.319 -5.819
N5 -2.608 -2.924 -0.637
H6 2.117 -6.761 3.266
H7 6.511 2.291 -1.166
N8 4.386 6.654 -2.419
C9 -0.966 -4.494 0.729
C10 3.275 4.683 -0.816
H11 -2.298 -1.050 -0.651
C12 0.299 -3.674 2.752
H13 -0.825 -6.401 0.013
C14 -5.785 -1.989 -3.820
C15 4.656 2.501 -0.350
H16 4.622 -1.082 1.524
C17 1.183 0.963 2.198
O18 2.033 -5.116 4.030
C19 3.588 0.642 1.154
H20 0.959 -1.072 5.688
C21 0.885 5.060 0.173
O22 -4.625 -6.171 -2.554
O23 6.531 6.311 -3.206
H24 -7.791 -2.283 -3.478
C25 -4.318 -3.908 -2.312
H26 -5.294 -0.047 -3.357
H27 -0.123 6.782 -0.241
H28 -2.012 3.442 2.488
C29 -0.149 3.177 1.687

Bonds of each atom but hydrogen, with their lengths:
C2: H1 2.062, C12 2.832, C17 2.855, H20 2.061
O3: N8 2.311
N5: C9 2.651, H11 1.900, C25 2.588
N8: O3 2.311, C10 2.773, O23 2.310
C9: N5 2.651, C12 2.523, H13 2.042
C10: N8 2.773, C15 2.624, C21 2.614
C12: C2 2.832, C9 2.523, O18 2.592
C14: H4 2.056, H24 2.056, C25 2.848, H26 2.056
C15: H7 2.037, C10 2.624, C19 2.619
C17: C2 2.855, C19 2.641, C29 2.634
O18: H6 1.816, C12 2.592
C19: C15 2.619, H16 2.044, C17 2.641
C21: C10 2.614, H27 2.038, C29 2.628
O22: C25 2.297
O23: N8 2.310
C25: N5 2.588, C14 2.848, O22 2.297
C29: C17 2.634, C21 2.628, H28 2.045

Double bonds: N8=O23, C9=C12, O22=C25
Aromatic bonds: C10:C15, C10:C21, C15:C19, C17:C19, C17:C29, C21:C29

C9=C12 E: N5 and O18 on opposite sides

SMILES: CC(=O)N/C=C(/O)Cc1ccc([N+](=O)[O-])cc1

Atoms in the order of the SMILES: C14, C25, O22, N5, C9, C12, O18, C2, C17, C29, C21, C10, N8, O23, O3, C15, C19

atom x y z
N1 -0.360 -1.115 -1.849
H2 4.000 4.792 3.001
C3 3.351 2.950 2.414
H4 0.850 4.021 -0.784
N5 -4.214 -6.398 -3.015
C6 1.631 2.541 0.382
C7 -2.650 0.200 -2.602
S8 2.722 -1.837 2.170
H9 -3.300 -1.886 0.940
H10 -3.094 0.089 -4.589
C11 1.113 0.035 0.045
C12 -2.812 -2.127 -1.030
C13 4.083 0.763 3.558
C14 -3.563 -4.507 -2.132
H15 -3.092 1.957 -1.651
H16 5.336 0.524 5.142

Bonds of each atom but hydrogen, with their lengths:
N1: C7 2.746, C11 2.661, C12 2.776
C3: H2 2.039, C6 2.693, C13 2.574
N5: C14 2.186
C6: C3 2.693, H4 2.040, C11 2.581
C7: N1 2.746, H10 2.039, C12 2.813, H15 2.046
S8: C11 3.257, C13 3.246
C11: N1 2.661, C6 2.581, S8 3.257
C12: N1 2.776, C7 2.813, H9 2.044, C14 2.728
C13: C3 2.574, S8 3.246, H16 2.034
C14: N5 2.186, C12 2.728

Triple bond: N5#C14
Aromatic bonds: C3:C6, C3:C13, C6:C11, S8:C11, S8:C13

SMILES: N#C[C@@H]1CN1c1cccs1

Atoms in the order of the SMILES: N5, C14, C12, C7, N1, C11, C6, C3, C13, S8